## Heats of reaction (calculated, gas phase, 298.15 K, machine-learned potential, ±0.7 kcal/mol)

reaction: ΔH (kcal/mol)
COC1CCCCO1 + chlorine (ClCl) ⇌ COC1CCC(Cl)CO1 + hydrogen chloride (Cl): -31.5
COC1CCCCO1 + chlorine (ClCl) ⇌ COC1OCCCC1Cl + hydrogen chloride (Cl): -28.9
CS(=O)(=O)C1CCCC(Br)O1 + hydrogen chloride (Cl) ⇌ CS(=O)(=O)C1CCCC(Cl)O1 + hydrogen bromide (Br): 1.6
CS(=O)(=O)C1CCCC(Br)O1 + chlorine (ClCl) ⇌ CS(=O)(=O)C1CCC(Cl)C(Br)O1 + hydrogen chloride (Cl): -27.7
CS(=O)(=O)C1CCCC(C#N)O1 + methane (C) ⇌ hydrogen cyanide (C#N) + CC1CCCC(S(C)(=O)=O)O1: 2.9
CS(=O)(=O)C1CCCC(C#N)O1 + water (O) ⇌ CS(=O)(=O)C1CCCC(C(N)=O)O1: -22.5